# Reaction thermochemistry, calculated (isolated molecules, 298.15 K, ±0.7 kcal/mol)

{"reaction": "CCc1ccc([N+](=O)[O-])o1 + methane, C → ethane, CC + Cc1ccc([N+](=O)[O-])o1", "type": "exchange of groups with methane", "heat_of_reaction_kcal_per_mol": 2.5}
{"reaction": "CCc1ccc([N+](=O)[O-])o1 + chlorine, ClCl → CCc1cc(Cl)c([N+](=O)[O-])o1 + hydrogen chloride, Cl", "type": "chlorination of the aromatic ring", "heat_of_reaction_kcal_per_mol": -23.3}
{"reaction": "CCc1ccc([N+](=O)[O-])o1 + chlorine, ClCl → O=[N+]([O-])c1ccc(CCCl)o1 + hydrogen chloride, Cl", "type": "chlorination of a saturated carbon", "heat_of_reaction_kcal_per_mol": -27.6}
{"reaction": "CCc1ccc([N+](=O)[O-])o1 + nitric acid, O[N+](=O)[O-] → CCc1cc([N+](=O)[O-])c([N+](=O)[O-])o1 + water, O", "type": "nitration of the aromatic ring with nitric acid", "heat_of_reaction_kcal_per_mol": -17.2}
{"reaction": "CCc1ccc([N+](=O)[O-])o1 + chlorine, ClCl → CCc1oc([N+](=O)[O-])cc1Cl + hydrogen chloride, Cl", "type": "chlorination of the aromatic ring", "heat_of_reaction_kcal_per_mol": -25.6}
{"reaction": "CCc1ccc([N+](=O)[O-])o1 + nitric acid, O[N+](=O)[O-] → CCc1oc([N+](=O)[O-])cc1[N+](=O)[O-] + water, O", "type": "nitration of the aromatic ring with nitric acid", "heat_of_reaction_kcal_per_mol": -25.1}
{"reaction": "CCc1ccc([N+](=O)[O-])o1 + 3 hydrogen, [H][H] → CCc1ccc(N)o1 + 2 water, O", "type": "reduction of the nitro group with hydrogen", "heat_of_reaction_kcal_per_mol": -112.7}
{"reaction": "CCc1ccc([N+](=O)[O-])o1 + chlorine, ClCl → CC(Cl)c1ccc([N+](=O)[O-])o1 + hydrogen chloride, Cl", "type": "chlorination of a saturated carbon", "heat_of_reaction_kcal_per_mol": -27.5}
{"reaction": "CN(C)c1ccc(Br)o1 + hydrogen chloride, Cl → CN(C)c1ccc(Cl)o1 + hydrogen bromide, Br", "type": "exchange of bromine for chlorine", "heat_of_reaction_kcal_per_mol": 0.8}
{"reaction": "CN(C)c1ccc(Br)o1 + nitric acid, O[N+](=O)[O-] → CN(C)c1oc(Br)cc1[N+](=O)[O-] + water, O", "type": "nitration of the aromatic ring with nitric acid", "heat_of_reaction_kcal_per_mol": -26.9}
{"reaction": "CN(C)c1ccc(Br)o1 + chlorine, ClCl → CN(CCl)c1ccc(Br)o1 + hydrogen chloride, Cl", "type": "chlorination of a saturated carbon", "heat_of_reaction_kcal_per_mol": -32.4}
{"reaction": "CN(C)c1ccc(Br)o1 + chlorine, ClCl → CN(C)c1oc(Br)cc1Cl + hydrogen chloride, Cl", "type": "chlorination of the aromatic ring", "heat_of_reaction_kcal_per_mol": -23.1}
{"reaction": "CN(C)c1ccc(Br)o1 + nitric acid, O[N+](=O)[O-] → CN(C)c1cc([N+](=O)[O-])c(Br)o1 + water, O", "type": "nitration of the aromatic ring with nitric acid", "heat_of_reaction_kcal_per_mol": -26.0}
{"reaction": "CN(C)c1ccc(Br)o1 + chlorine, ClCl → CN(C)c1cc(Cl)c(Br)o1 + hydrogen chloride, Cl", "type": "chlorination of the aromatic ring", "heat_of_reaction_kcal_per_mol": -26.3}
{"reaction": "CN(C)c1ccc(C(F)F)o1 + nitric acid, O[N+](=O)[O-] → CN(C)c1cc([N+](=O)[O-])c(C(F)F)o1 + water, O", "type": "nitration of the aromatic ring with nitric acid", "heat_of_reaction_kcal_per_mol": -26.4}
{"reaction": "CN(C)c1ccc(C(F)F)o1 + nitric acid, O[N+](=O)[O-] → CN(C)c1oc(C(F)F)cc1[N+](=O)[O-] + water, O", "type": "nitration of the aromatic ring with nitric acid", "heat_of_reaction_kcal_per_mol": -26.1}
{"reaction": "CN(C)c1ccc(C(F)F)o1 + methane, C → Cc1ccc(N(C)C)o1 + FCF", "type": "exchange of groups with methane", "heat_of_reaction_kcal_per_mol": 3.7}
{"reaction": "CN(C)c1ccc(C(F)F)o1 + chlorine, ClCl → CN(C)c1oc(C(F)F)cc1Cl + hydrogen chloride, Cl", "type": "chlorination of the aromatic ring", "heat_of_reaction_kcal_per_mol": -23.8}
{"reaction": "CN(C)c1ccc(C(F)F)o1 + chlorine, ClCl → CN(C)c1cc(Cl)c(C(F)F)o1 + hydrogen chloride, Cl", "type": "chlorination of the aromatic ring", "heat_of_reaction_kcal_per_mol": -26.5}
{"reaction": "CN(C)c1ccc(C(F)F)o1 + chlorine, ClCl → CN(CCl)c1ccc(C(F)F)o1 + hydrogen chloride, Cl", "type": "chlorination of a saturated carbon", "heat_of_reaction_kcal_per_mol": -32.1}
{"reaction": "CN(C)c1ccc(C(F)F)o1 + chlorine, ClCl → CN(C)c1ccc(C(F)(F)Cl)o1 + hydrogen chloride, Cl", "type": "chlorination of a saturated carbon", "heat_of_reaction_kcal_per_mol": -28.9}
{"reaction": "CN(C)c1ccc(C2CC2)o1 + hydrogen, [H][H] → CCCc1ccc(N(C)C)o1", "type": "opening of the three-membered ring with hydrogen", "heat_of_reaction_kcal_per_mol": -36.3}
{"reaction": "CN(C)c1ccc(C2CC2)o1 + chlorine, ClCl → CN(C)c1cc(Cl)c(C2CC2)o1 + hydrogen chloride, Cl", "type": "chlorination of the aromatic ring", "heat_of_reaction_kcal_per_mol": -27.6}
{"reaction": "CN(C)c1ccc(C2CC2)o1 + nitric acid, O[N+](=O)[O-] → CN(C)c1cc([N+](=O)[O-])c(C2CC2)o1 + water, O", "type": "nitration of the aromatic ring with nitric acid", "heat_of_reaction_kcal_per_mol": -30.5}
{"reaction": "CN(C)c1ccc(C2CC2)o1 + chlorine, ClCl → CN(C)c1oc(C2CC2)cc1Cl + hydrogen chloride, Cl", "type": "chlorination of the aromatic ring", "heat_of_reaction_kcal_per_mol": -24.7}
{"reaction": "CN(C)c1ccc(C2CC2)o1 + nitric acid, O[N+](=O)[O-] → CN(C)c1oc(C2CC2)cc1[N+](=O)[O-] + water, O", "type": "nitration of the aromatic ring with nitric acid", "heat_of_reaction_kcal_per_mol": -28.4}
{"reaction": "CN(C)c1ccc(C2CC2)o1 + chlorine, ClCl → CN(C)c1ccc(C2(Cl)CC2)o1 + hydrogen chloride, Cl", "type": "chlorination of a saturated carbon", "heat_of_reaction_kcal_per_mol": -28.5}
{"reaction": "CN(C)c1ccc(C2CC2)o1 + hydrogen, [H][H] → CC(C)c1ccc(N(C)C)o1", "type": "opening of the three-membered ring with hydrogen", "heat_of_reaction_kcal_per_mol": -37.6}
{"reaction": "CN(C)c1ccc(C2CC2)o1 + chlorine, ClCl → CN(C)c1ccc(C2CC2Cl)o1 + hydrogen chloride, Cl", "type": "chlorination of a saturated carbon", "heat_of_reaction_kcal_per_mol": -28.1}
{"reaction": "CN(C)c1ccc(C=[N+]=[N-])o1 + nitric acid, O[N+](=O)[O-] → CN(C)c1cc([N+](=O)[O-])c(C=[N+]=[N-])o1 + water, O", "type": "nitration of the aromatic ring with nitric acid", "heat_of_reaction_kcal_per_mol": -32.2}
{"reaction": "CN(C)c1ccc(C=[N+]=[N-])o1 + chlorine, ClCl → CN(C)c1cc(Cl)c(C=[N+]=[N-])o1 + hydrogen chloride, Cl", "type": "chlorination of the aromatic ring", "heat_of_reaction_kcal_per_mol": -27.4}
{"reaction": "CN(C)c1ccc(C=[N+]=[N-])o1 + chlorine, ClCl → CN(C)c1oc(C=[N+]=[N-])cc1Cl + hydrogen chloride, Cl", "type": "chlorination of the aromatic ring", "heat_of_reaction_kcal_per_mol": -24.3}
{"reaction": "CN(C)c1ccc(C=[N+]=[N-])o1 + water, O → CN(C)c1ccc(CO)o1 + nitrogen, N#N", "type": "exchange of diazo nitrogen for water", "heat_of_reaction_kcal_per_mol": -54.6}
{"reaction": "CN(C)c1ccc(C=[N+]=[N-])o1 + methane, C → diazomethane, C=[N+]=[N-] + Cc1ccc(N(C)C)o1", "type": "exchange of groups with methane", "heat_of_reaction_kcal_per_mol": 4.2}
{"reaction": "CN(C)c1ccc(C=[N+]=[N-])o1 + chlorine, ClCl → CN(CCl)c1ccc(C=[N+]=[N-])o1 + hydrogen chloride, Cl", "type": "chlorination of a saturated carbon", "heat_of_reaction_kcal_per_mol": -32.7}
{"reaction": "CN(C)c1ccc(C=[N+]=[N-])o1 + nitric acid, O[N+](=O)[O-] → CN(C)c1oc(C=[N+]=[N-])cc1[N+](=O)[O-] + water, O", "type": "nitration of the aromatic ring with nitric acid", "heat_of_reaction_kcal_per_mol": -27.8}
{"reaction": "CN(C)c1ccc(Cc2ccccc2)o1 + chlorine, ClCl → CN(CCl)c1ccc(Cc2ccccc2)o1 + hydrogen chloride, Cl", "type": "chlorination of a saturated carbon", "heat_of_reaction_kcal_per_mol": -33.0}
{"reaction": "CN(C)c1ccc(Cc2ccccc2)o1 + chlorine, ClCl → CN(C)c1ccc(C(Cl)c2ccccc2)o1 + hydrogen chloride, Cl", "type": "chlorination of a saturated carbon", "heat_of_reaction_kcal_per_mol": -28.5}
{"reaction": "CN(C)c1ccc(Cc2ccccc2)o1 + methane, C → Cc1ccc(N(C)C)o1 + toluene, Cc1ccccc1", "type": "exchange of groups with methane", "heat_of_reaction_kcal_per_mol": 2.4}
{"reaction": "CN(C)c1ccc(Cc2ccccc2)o1 + chlorine, ClCl → CN(C)c1cc(Cl)c(Cc2ccccc2)o1 + hydrogen chloride, Cl", "type": "chlorination of the aromatic ring", "heat_of_reaction_kcal_per_mol": -27.8}
{"reaction": "CN(C)c1ccc(Cc2ccccc2)o1 + chlorine, ClCl → CN(C)c1oc(Cc2ccccc2)cc1Cl + hydrogen chloride, Cl", "type": "chlorination of the aromatic ring", "heat_of_reaction_kcal_per_mol": -24.7}
{"reaction": "CN(C)c1ccc(Cc2ccccc2)o1 + nitric acid, O[N+](=O)[O-] → CN(C)c1ccc(Cc2ccc([N+](=O)[O-])cc2)o1 + water, O", "type": "nitration of the aromatic ring with nitric acid", "heat_of_reaction_kcal_per_mol": -31.1}
{"reaction": "CN(C)c1ccc(Cc2ccccc2)o1 + nitric acid, O[N+](=O)[O-] → CN(C)c1oc(Cc2ccccc2)cc1[N+](=O)[O-] + water, O", "type": "nitration of the aromatic ring with nitric acid", "heat_of_reaction_kcal_per_mol": -28.5}